## Reaction enthalpies from bond strengths, computed (isolated molecules, 298.15 K, bond dissociation enthalpies in kJ/mol, from a machine-learned potential, ±3 kJ/mol)

CCC1CCCCC1Cc1ccccc1 + O -> OCCC1CCCCC1Cc1ccccc1 + [H][H]; broken C-H in CCC1CCCCC1Cc1ccccc1 423, O-H in O 496; formed C-O in OCCC1CCCCC1Cc1ccccc1 392, H-H in [H][H] 435; ΔH 919 - 827 = 92 kJ/mol